**Bond lengths and angles (calculated, gas phase, atoms numbered as in the SMILES, hydrogens last)**

O=C[C@@]12C[C@H](CCCC3CCOCC3)SC[C@H]1CCCS2:

bond: length (Å)
- O1=C2: 1.209
- C2-C3: 1.515
- C3-C4: 1.531
- C4-C5: 1.525
- C5-C6: 1.524
- C6-C7: 1.523
- C7-C8: 1.523
- C8-C9: 1.524
- C9-C10: 1.527
- C10-C11: 1.519
- C11-O12: 1.415
- O12-C13: 1.416
- C13-C14: 1.518
- C5-S15: 1.815
- S15-C16: 1.806
- C16-C17: 1.527
- C17-C18: 1.532
- C18-C19: 1.524
- C19-C20: 1.519
- C20-S21: 1.808
- C17-C3: 1.534
- S21-C3: 1.827
- C14-C9: 1.527

angle: value (degrees)
- O1-C2-C3: 126.2
- C2-C3-C4: 108.4
- C2-C3-C17: 116.2
- C2-C3-S21: 101.9
- C4-C3-C17: 111.9
- C4-C3-S21: 105.6
- C17-C3-S21: 111.8
- C3-C4-C5: 113.3
- C4-C5-C6: 111.0
- C4-C5-S15: 110.8
- C6-C5-S15: 109.0
- C5-C6-C7: 114.2
- C6-C7-C8: 112.0
- C7-C8-C9: 114.3

O=C[C@@]12C[C@@H]3CSC[C@@H](CCO)[C@@H]3[C@@H]1S[C@@H](/N=C\[C@H]1CCSC1)C2:

bond: length (Å)
- O1=C2: 1.206
- C2-C3: 1.521
- C3-C4: 1.542
- C4-C5: 1.525
- C5-C6: 1.520
- C6-S7: 1.802
- S7-C8: 1.799
- C8-C9: 1.530
- C9-C10: 1.540
- C10-C11: 1.512
- C11-O12: 1.426
- C9-C13: 1.537
- C13-C14: 1.551
- C14-S15: 1.831
- S15-C16: 1.822
- C16-N17: 1.457
- N17=C18: 1.272
- C18-C19: 1.500
- C19-C20: 1.531
- C20-C21: 1.522
- C21-S22: 1.825
- S22-C23: 1.822
- C16-C24: 1.517
- C14-C3: 1.554
- C23-C19: 1.528
- C24-C3: 1.525
- C13-C5: 1.547

angle: value (degrees)
- O1-C2-C3: 124.7
- C2-C3-C4: 106.7
- C2-C3-C14: 110.6
- C2-C3-C24: 110.6
- C4-C3-C14: 105.1
- C4-C3-C24: 114.1
- C14-C3-C24: 109.6
- C3-C4-C5: 103.8
- C4-C5-C6: 114.3
- C4-C5-C13: 104.2
- C6-C5-C13: 116.5
- C5-C6-S7: 112.6
- C6-S7-C8: 95.1
- S7-C8-C9: 114.3

O=C[C@@]12C[C@@H]3CSC[C@@H](CCO)[C@H]3[C@@H]1S[C@@H](/N=C\[C@H]1CCSC1)C2:

bond: length (Å)
- O1=C2: 1.206
- C2-C3: 1.520
- C3-C4: 1.558
- C4-C5: 1.532
- C5-C6: 1.517
- C6-S7: 1.811
- S7-C8: 1.809
- C8-C9: 1.533
- C9-C10: 1.529
- C10-C11: 1.521
- C11-O12: 1.421
- C9-C13: 1.529
- C13-C14: 1.524
- C14-S15: 1.820
- S15-C16: 1.828
- C16-N17: 1.457
- N17=C18: 1.272
- C18-C19: 1.500
- C19-C20: 1.531
- C20-C21: 1.522
- C21-S22: 1.825
- S22-C23: 1.822
- C16-C24: 1.519
- C14-C3: 1.544
- C23-C19: 1.528
- C24-C3: 1.527
- C13-C5: 1.532

angle: value (degrees)
- O1-C2-C3: 124.3
- C2-C3-C4: 107.6
- C2-C3-C14: 111.4
- C2-C3-C24: 111.2
- C4-C3-C14: 105.1
- C4-C3-C24: 113.6
- C14-C3-C24: 107.8
- C3-C4-C5: 104.7
- C4-C5-C6: 114.8
- C4-C5-C13: 102.3
- C6-C5-C13: 112.7
- C5-C6-S7: 111.5
- C6-S7-C8: 98.0
- S7-C8-C9: 113.6

O=C[C@@]12C[C@@H]3CSC[C@H](CCO)[C@@H]3[C@@H]1S[C@H](/N=C/[C@@H]1CCSC1)C2:

bond: length (Å)
- O1=C2: 1.205
- C2-C3: 1.519
- C3-C4: 1.541
- C4-C5: 1.546
- C5-C6: 1.525
- C6-S7: 1.804
- S7-C8: 1.804
- C8-C9: 1.528
- C9-C10: 1.533
- C10-C11: 1.516
- C11-O12: 1.426
- C9-C13: 1.536
- C13-C14: 1.534
- C14-S15: 1.834
- S15-C16: 1.818
- C16-N17: 1.451
- N17=C18: 1.269
- C18-C19: 1.496
- C19-C20: 1.521
- C20-C21: 1.522
- C21-S22: 1.828
- S22-C23: 1.820
- C16-C24: 1.527
- C14-C3: 1.548
- C23-C19: 1.532
- C24-C3: 1.528
- C13-C5: 1.541

angle: value (degrees)
- O1-C2-C3: 125.8
- C2-C3-C4: 112.0
- C2-C3-C14: 105.6
- C2-C3-C24: 108.6
- C4-C3-C14: 106.2
- C4-C3-C24: 116.0
- C14-C3-C24: 107.8
- C3-C4-C5: 107.7
- C4-C5-C6: 110.9
- C4-C5-C13: 103.9
- C6-C5-C13: 115.1
- C5-C6-S7: 112.9
- C6-S7-C8: 96.6
- S7-C8-C9: 112.6

O=C[C@@]12C[C@@H]3CSC[C@H](CCO)[C@H]3[C@@H]1S[C@@H](/N=C/[C@@H]1CCSC1)C2:

bond: length (Å)
- O1=C2: 1.206
- C2-C3: 1.519
- C3-C4: 1.550
- C4-C5: 1.527
- C5-C6: 1.515
- C6-S7: 1.808
- S7-C8: 1.807
- C8-C9: 1.529
- C9-C10: 1.536
- C10-C11: 1.523
- C11-O12: 1.417
- C9-C13: 1.527
- C13-C14: 1.532
- C14-S15: 1.824
- S15-C16: 1.828
- C16-N17: 1.451
- N17=C18: 1.266
- C18-C19: 1.501
- C19-C20: 1.531
- C20-C21: 1.522
- C21-S22: 1.820
- S22-C23: 1.827
- C16-C24: 1.526
- C14-C3: 1.552
- C23-C19: 1.524
- C24-C3: 1.531
- C13-C5: 1.532

angle: value (degrees)
- O1-C2-C3: 125.6
- C2-C3-C4: 106.6
- C2-C3-C14: 111.6
- C2-C3-C24: 110.0
- C4-C3-C14: 105.0
- C4-C3-C24: 114.4
- C14-C3-C24: 109.2
- C3-C4-C5: 103.8
- C4-C5-C6: 115.3
- C4-C5-C13: 102.5
- C6-C5-C13: 112.6
- C5-C6-S7: 111.0
- C6-S7-C8: 98.6
- S7-C8-C9: 114.5

O=C[C@@]12C[C@@H](O)SC[C@H]3CC[C@@]31NCS2:

bond: length (Å)
- O1=C2: 1.211
- C2-C3: 1.541
- C3-C4: 1.518
- C4-C5: 1.550
- C5-O6: 1.409
- C5-S7: 1.860
- S7-C8: 1.847
- C8-C9: 1.506
- C9-C10: 1.543
- C10-C11: 1.560
- C11-C12: 1.558
- C12-N13: 1.463
- N13-C14: 1.453
- C14-S15: 1.886
- C12-C3: 1.526
- S15-C3: 1.822
- C12-C9: 1.526

angle: value (degrees)
- O1-C2-C3: 128.0
- C2-C3-C4: 108.1
- C2-C3-C12: 115.4
- C2-C3-S15: 100.2
- C4-C3-C12: 114.9
- C4-C3-S15: 115.8
- C12-C3-S15: 101.6
- C3-C4-C5: 114.6
- C4-C5-O6: 106.1
- C4-C5-S7: 117.9
- O6-C5-S7: 104.2
- C5-S7-C8: 106.9
- S7-C8-C9: 107.6
- C8-C9-C10: 133.9